Computed conformers (isolated molecules, atoms numbered as in the SMILES, hydrogens last, ±0.1 kcal/mol)

Cc1onnc1C(C)C

conformer: shape, energy above the lowest (kcal/mol)
1: N5-C6-C7-C8 58°, 0.00
2: N5-C6-C7-C8 -118°, 1.26

19
Cc1onnc1C(C)C conformer 1, 0.00 kcal/mol
C -0.2733 -0.6818 2.5229
C -0.5009 0.4171 1.5564
O -1.0762 1.5372 2.0123
N -1.1865 2.4153 0.8938
N -0.7093 1.8286 -0.1060
C -0.2563 0.5669 0.2306
C 0.3478 -0.3484 -0.7816
C 1.5639 0.2985 -1.4406
C -0.6881 -0.7502 -1.8303
H 0.3476 -0.3416 3.3491
H -1.2198 -1.0311 2.9318
H 0.2219 -1.5141 2.0305
H 0.6723 -1.2464 -0.2503
H 1.2670 1.2129 -1.9532
H 2.0037 -0.3779 -2.1728
H 2.3249 0.5544 -0.7048
H -1.5512 -1.2291 -1.3695
H -0.2517 -1.4419 -2.5501
H -1.0358 0.1315 -2.3681

19
Cc1onnc1C(C)C conformer 2, 1.26 kcal/mol
C -1.9775 0.6233 0.7595
C -0.6908 1.2964 0.4602
O -0.6295 2.6161 0.6779
N 0.6845 3.0254 0.3193
N 1.3106 2.0098 -0.0700
C 0.5148 0.8825 -0.0118
C 1.0309 -0.4605 -0.4252
C 0.2506 -1.0255 -1.6108
C 1.0509 -1.4426 0.7449
H -2.2516 0.7757 1.8019
H -1.8995 -0.4429 0.5713
H -2.7727 1.0309 0.1378
H 2.0599 -0.2881 -0.7444
H -0.7903 -1.2099 -1.3428
H 0.2643 -0.3358 -2.4528
H 0.6833 -1.9720 -1.9335
H 0.0423 -1.6321 1.1139
H 1.6440 -1.0543 1.5710
H 1.4760 -2.3963 0.4335

Cc1onnc1C(F)(F)F

1: N5-C6-C7-F8 -177°, 0.00
2: N5-C6-C7-F8 121°, 0.56

13
Cc1onnc1C(F)(F)F conformer 1, 0.00 kcal/mol
C 1.2042 0.3712 1.3355
C 0.3026 -0.5098 0.5576
O 0.2098 -1.7824 0.9422
N -0.7180 -2.4206 0.0523
N -1.1129 -1.5646 -0.7674
C -0.5177 -0.3514 -0.5129
C -0.8385 0.8333 -1.3522
F -0.1144 1.8930 -0.9731
F -2.1249 1.1699 -1.2565
F -0.5827 0.6076 -2.6398
H 1.2784 1.3465 0.8698
H 2.1929 -0.0785 1.3964
H 0.8212 0.4859 2.3480

13
Cc1onnc1C(F)(F)F conformer 2, 0.56 kcal/mol
C -1.0769 -0.5378 -1.3277
C -0.5700 0.4698 -0.3695
O -1.1021 1.6870 -0.3758
N -0.4201 2.4391 0.6477
N 0.4260 1.6857 1.1767
C 0.3875 0.4451 0.5926
C 1.2804 -0.6746 1.0005
F 0.5737 -1.7352 1.4146
F 2.0945 -0.3149 1.9801
F 2.0285 -1.0975 -0.0285
H -2.1394 -0.7056 -1.1649
H -0.5445 -1.4752 -1.1983
H -0.9377 -0.1859 -2.3477

Cc1onnc1S(C)(=O)=O

1: N5-C6-S7-C8 58°, 0.00
2: N5-C6-S7-C8 57°, 0.56

16
Cc1onnc1S(C)(=O)=O conformer 1, 0.00 kcal/mol
C 0.3612 1.5984 1.7530
C 0.7931 1.1502 0.4108
O 1.9320 1.6331 -0.0783
N 2.1097 1.0477 -1.3832
N 1.1313 0.3037 -1.6042
C 0.2697 0.3157 -0.5296
S -1.2233 -0.5960 -0.5360
C -0.6639 -2.2425 -0.8091
O -1.7614 -0.4950 0.7879
O -1.9960 -0.1951 -1.6663
H 1.1841 1.4976 2.4571
H 0.0750 2.6481 1.7116
H -0.4887 1.0085 2.0779
H -0.0415 -2.5504 0.0257
H -1.5618 -2.8536 -0.8684
H -0.1196 -2.2704 -1.7490

16
Cc1onnc1S(C)(=O)=O conformer 2, 0.56 kcal/mol
C -0.7406 -0.8373 -2.1049
C -0.8418 -1.0081 -0.6363
O -1.3937 -2.1188 -0.1600
N -1.3563 -2.0230 1.2793
N -0.8318 -0.9277 1.5741
C -0.4841 -0.2439 0.4333
S 0.2406 1.3446 0.4540
C 1.6794 1.1037 1.4390
O -0.6248 2.2425 1.1476
O 0.6275 1.6027 -0.9015
H 0.3024 -0.7319 -2.3934
H -1.2541 0.0707 -2.4097
H -1.1789 -1.6960 -2.6040
H 2.3407 0.4021 0.9397
H 2.1467 2.0818 1.5284
H 1.3687 0.7386 2.4143

Cc1sc(/C=C/[C@@H]2[C@@H](C)C[C@@H]2S(N)(=O)=O)c(/C=C\O)c1C

1: S3-C4-C5-C6 23°; C5-C6-C7-C8 12°; C10-C11-S12-N13 -159°; C11-S12-N13-H35 98°; C4-C16-C17-C18 49°; hydrogen bond O19-H···O15 1.86 Å, 0.00
2: S3-C4-C5-C6 5°; C5-C6-C7-C8 4°; C10-C11-S12-N13 -169°; C11-S12-N13-H35 -128°; C4-C16-C17-C18 50°; hydrogen bond O19-H···O15 2.18 Å, 1.50
3: S3-C4-C5-C6 -19°; C5-C6-C7-C8 8°; C10-C11-S12-N13 -166°; C11-S12-N13-H35 -130°; C4-C16-C17-C18 -49°, 1.68
4: S3-C4-C5-C6 7°; C5-C6-C7-C8 -135°; C10-C11-S12-N13 -172°; C11-S12-N13-H35 102°; C4-C16-C17-C18 -118°, 3.56
5: S3-C4-C5-C6 13°; C5-C6-C7-C8 22°; C10-C11-S12-N13 -166°; C11-S12-N13-H35 -69°; C4-C16-C17-C18 -125°, 3.97

Cc1sc(/C=C/[C@@H]2[C@H](C)C[C@@H]2S(N)(=O)=O)c(/C=C/O)c1C

1: S3-C4-C5-C6 -29°; C5-C6-C7-C8 -157°; C10-C11-S12-N13 -49°; C11-S12-N13-H35 -96°; C4-C16-C17-C18 -37°, 0.00
2: S3-C4-C5-C6 -149°; C5-C6-C7-C8 -123°; C10-C11-S12-N13 -55°; C11-S12-N13-H35 -120°; C4-C16-C17-C18 47°; hydrogen bond O19-H···O14 2.08 Å, 0.78
3: S3-C4-C5-C6 20°; C5-C6-C7-C8 -130°; C10-C11-S12-N13 73°; C11-S12-N13-H35 113°; C4-C16-C17-C18 41°, 2.80
4: S3-C4-C5-C6 -26°; C5-C6-C7-C8 -146°; C10-C11-S12-N13 -171°; C11-S12-N13-H35 96°; C4-C16-C17-C18 -37°, 2.97
5: S3-C4-C5-C6 23°; C5-C6-C7-C8 -120°; C10-C11-S12-N13 69°; C11-S12-N13-H35 114°; C4-C16-C17-C18 40°, 3.40

Cc1sc(/C=C/[C@@H]2[C@H](C)C[C@@H]2S(N)(=O)=O)c(/C=C\O)c1C

1: S3-C4-C5-C6 16°; C5-C6-C7-C8 -148°; C10-C11-S12-N13 -50°; C11-S12-N13-H35 129°; C4-C16-C17-C18 51°, 0.00
2: S3-C4-C5-C6 -2°; C5-C6-C7-C8 -132°; C10-C11-S12-N13 -161°; C11-S12-N13-H35 -136°; C4-C16-C17-C18 122°, 1.09
3: S3-C4-C5-C6 16°; C5-C6-C7-C8 63°; C10-C11-S12-N13 -176°; C11-S12-N13-H35 115°; C4-C16-C17-C18 55°, 1.25
4: S3-C4-C5-C6 20°; C5-C6-C7-C8 29°; C10-C11-S12-N13 -163°; C11-S12-N13-H35 -133°; C4-C16-C17-C18 48°; hydrogen bond O19-H···O15 1.86 Å, 1.39
5: S3-C4-C5-C6 15°; C5-C6-C7-C8 58°; C10-C11-S12-N13 -141°; C11-S12-N13-H35 -141°; C4-C16-C17-C18 49°; hydrogen bond O19-H···O15 1.83 Å, 3.02